## Calculated geometry (gas phase, Å, at the energy minimum)

25
C7H13NO4
O -0.5627 0.8076 2.4323
C -1.2867 1.1150 -3.1024
H -1.7532 2.0878 -3.2486
H -0.2293 1.7017 0.1497
H -1.9003 0.3670 -3.6054
C 0.2394 -0.0046 2.7979
O 1.7488 -0.7353 0.0302
H -2.1253 0.7936 -1.1541
C -0.5280 -0.5639 -1.4638
H 1.5265 -0.6808 3.9336
H -1.1405 -1.3162 -1.9568
H -0.3215 -1.9434 2.1547
N 1.7461 -1.9266 2.5442
C -1.1349 0.8168 -1.6153
H 1.6762 -2.9329 2.5134
H -0.3109 1.1380 -3.5907
O -0.4984 -0.9589 -0.0725
C 0.6780 -0.9597 0.5380
H 2.5327 -1.6560 1.9627
H 0.7142 1.9013 -1.3369
H 0.4850 -0.5966 -1.8609
H -0.7409 2.8641 -1.0673
C 0.5449 -1.2993 2.0145
C -0.2950 1.8806 -0.9219
O 0.9356 0.1006 3.9254
SMILES: CC(C)COC(=O)[C@@H](N)C(=O)O

34
C10H21NO2
C 2.1462 -0.4310 1.0984
H -0.1212 1.1462 -1.8360
H 2.4528 2.0099 3.4917
C 2.2001 2.0547 0.7655
C -2.2434 -0.4032 -2.7489
H 1.6847 1.9459 -0.1871
C -1.6980 -0.2637 -1.3299
C 2.6364 1.0441 3.0232
H -0.6817 1.2752 -0.1654
H 3.7092 0.9659 2.8352
H -3.0066 0.3545 -2.9310
H 0.7863 0.9510 1.9521
C 0.1143 -1.1918 0.1800
O 1.3303 -0.6763 -0.0638
H -1.6857 1.8856 -1.4775
N -1.3529 -2.7042 -1.0848
C -2.8520 -0.3430 -0.3320
H -3.4332 -1.2527 -0.4781
C 1.8540 0.9214 1.7217
H -2.6837 -1.3873 -2.8955
H 1.9823 -1.2332 1.8151
C -0.9999 1.0876 -1.1919
H -2.4956 -0.3177 0.6975
H -0.6727 -3.4448 -1.1949
H 3.1707 -0.4689 0.7298
H 3.2744 2.0680 0.5697
O -0.2909 -1.4654 1.2840
H -3.5202 0.5054 -0.4838
H 0.0237 -1.3955 -1.9287
H 2.3571 0.2642 3.7309
H -1.7807 -2.8438 -0.1771
H -1.4492 -0.2653 -3.4847
H 1.9270 3.0188 1.1936
C -0.6819 -1.4106 -1.0972
SMILES: CC(C)COC(=O)[C@@H](N)C(C)(C)C

31
C9H19NO2
H -1.6064 2.0666 0.9952
O -0.5065 0.1719 -0.3850
O 1.0194 0.1023 -2.0316
H -3.6917 0.8482 -0.8723
H 2.2475 -2.4253 2.7564
C 0.5201 -0.3816 -1.0464
H -3.9920 1.3767 0.7827
H 2.7083 0.3904 0.3196
H 2.5521 -1.7717 -1.6512
H 3.2462 -0.2774 1.8605
H 1.4096 -2.8600 -1.9692
H -1.6801 4.0188 -0.5552
C 0.9813 -1.6704 -0.3816
H -2.9559 3.2314 -1.4868
C 2.8665 -0.5364 0.8729
H -3.2620 3.7362 0.1723
H 0.8441 -0.7619 1.5375
C -0.9852 1.4178 -0.9213
N 1.9099 -2.4188 -1.2097
C 1.5869 -1.3549 0.9997
H 0.0914 -2.2809 -0.2160
C -2.5103 3.3156 -0.4940
H -1.3820 1.2406 -1.9231
H -0.1471 2.1085 -1.0079
C -2.0563 1.9497 0.0057
H -2.9143 0.0122 0.4743
H 3.6396 -1.1114 0.3622
H 0.9149 -3.2075 1.9037
H 2.5445 -3.2719 1.2307
C 1.8384 -2.6432 1.7700
C -3.2309 0.9864 0.1079
SMILES: CC(C)COC(=O)[C@@H](N)C(C)C